Enthalpies of isomers (calculated, gas phase, 298.15 K)

C8H11ClO2 (±0.9 kJ/mol)

isomer,ΔH relative to the lowest isomer listed (kJ/mol)
CC(=O)[C@@H]1C[C@@H](Cl)CCC1=O,0.0
CC(=O)[C@@H]1C[C@H](Cl)CCC1=O,6.0

C2H4ClNO (±0.6 kJ/mol)

isomer,ΔH relative to the lowest isomer listed (kJ/mol)
O/C=N/CCl,0.0
O/C=N\CCl,3.8

C8H13NO (±0.8 kJ/mol)

isomer,ΔH relative to the lowest isomer listed (kJ/mol)
C=C[C@@H](C)N/C=C\[C@@H]1CO1,0.0
C=C[C@@H](C)N/C=C\[C@H]1CO1,2.8
C=C[C@@H](C)N/C=C/[C@@H]1CO1,3.5
C=C[C@@H](C)N/C=C/[C@H]1CO1,4.0

C9H7F2N3O (±3 kJ/mol)

isomer,ΔH relative to the lowest isomer listed (kJ/mol)
NC(=O)c1nccc2c1ccn2C(F)F,0.0
N#Cc1ccc(NC(=O)NC(F)F)cc1,13.4
COc1cnc2c(C(F)F)nncc2c1,228.7
ONc1ccc2ccnnc2c1C(F)F,317.8
C#CC(F)(F)c1cc(NC(C)=O)cnn1,333.6